Bonds broken and formed (calculated, isolated molecules, 298.15 K, bond dissociation enthalpies in kJ/mol, from a machine-learned potential, ±2 kJ/mol)

CP(C)(=O)C1CCCC(C(N)=O)C1 + Cl -> NCl + CP(C)(=O)C1CCCC(C=O)C1; broken N-C in CP(C)(=O)C1CCCC(C(N)=O)C1 411.2, Cl-H in Cl 431.1; formed N-Cl in NCl 256.4, C-H in CP(C)(=O)C1CCCC(C=O)C1 373.6; ΔH 842.3 - 630.0 = 212.3 kJ/mol

O=CN(CCCl)Cc1ccc(F)cc1 + N -> Nc1ccc(CN(C=O)CCCl)cc1 + F; broken C-F in O=CN(CCCl)Cc1ccc(F)cc1 529.3, N-H in N 448.6; formed C-N in Nc1ccc(CN(C=O)CCCl)cc1 437.9, F-H in F 570.3; ΔH 977.9 - 1008.2 = -30.3 kJ/mol